Electron affinities of radicals, computed (isolated molecules, 298.15 K, ±2 kJ/mol)

radical: anion, electron affinity (kJ/mol)
CP(C)N([NH])C1CCOC1: CP(C)N([NH-])C1CCOC1, 69
CC(C)C(=O)[C]1CCCN1: CC(C)C(=O)[C-]1CCCN1, 91
CC(C)C(=O)C1CCC[N]1: CC(C)C(=O)C1CCC[N-]1, 127
C=CCOC=C[CH]C#N: C=CCOC=C[CH-]C#N, 155
C[C](C)C(=O)C1CCCN1: C[C-](C)C(=O)C1CCCN1, 163
[NH]c1cccnc1CN: [NH-]c1cccnc1CN, 201
CP(c1ccncc1[NH])C(F)CC(=O)c1ccccc1: CP(c1ccncc1[NH-])C(F)CC(=O)c1ccccc1, 234
CP(c1ccncc1N)C(F)[CH]C(=O)c1ccccc1: CP(c1ccncc1N)C(F)[CH-]C(=O)c1ccccc1, 269
[O]c1ncn[nH]1: [O-]c1ncn[nH]1, 270
OC1=NC=N[N]1: Oc1ncn[n-]1, 297
NC(=O)C=COP([O])(=O)O: NC(=O)C=COP(=O)([O-])O, 479